## Torsional profiles of FC/C=C/C[SiH3] (calculated, gas phase, the rest relaxed at each angle, atoms numbered as in the SMILES, hydrogens last, machine-learned potential, ±0.4 kJ/mol)

F1-C2-C3-C4 angle (degrees),energy (kJ/mol)
0,2.2
60,10.2
120,0.0
180,11.0
240,0.0
300,10.2